## Calculated geometry (gas phase, Å, at the energy minimum)

15
C4H5F4NO
C -0.9179 0.1789 1.6772
F 1.9481 -0.8082 -1.3961
C -0.0192 0.2549 -0.6782
F 0.0424 -1.7541 -1.8921
C 0.0700 -0.3873 0.6901
F -0.8844 -0.5636 2.8117
C 0.6642 -0.5597 -1.7582
H 0.6727 -0.0569 -2.7229
H -1.0569 0.3859 -0.9976
H -0.7484 1.2176 1.9474
F -2.1809 0.0806 1.1710
H -0.1457 -1.4512 0.5947
O 0.9132 2.1074 0.2530
N 0.5697 1.6303 -0.7966
H 1.0731 -0.2745 1.0966
SMILES: O=N[C@H](CC(F)F)C(F)F